# Reaction energies, computed (gas phase, 298.15 K, machine-learned potential, ±0.03 eV)

reaction,ΔH (eV)
CS(=O)(=O)C1CC(C2CC2)CO1 + hydrogen ([H][H]) = CC(C)C1COC(S(C)(=O)=O)C1,-1.637
CS(=O)(=O)C1CC(C2CC2)CO1 + hydrogen ([H][H]) = CCCC1COC(S(C)(=O)=O)C1,-1.564
CS(=O)(=O)C1CC(C2CC2)CO1 + chlorine (ClCl) = O=S(=O)(CCl)C1CC(C2CC2)CO1 + hydrogen chloride (Cl),-0.997
CS(=O)(=O)C1CC(C2CC2)CO1 + chlorine (ClCl) = CS(=O)(=O)C1OCC(C2CC2)C1Cl + hydrogen chloride (Cl),-1.229
FC(F)C=NCCc1ccccc1 + methane (C) = CC=NCCc1ccccc1 + FCF,0.170
FC(F)C=NCCc1ccccc1 + chlorine (ClCl) = FC(F)C=NCCc1ccccc1Cl + hydrogen chloride (Cl),-1.308
FC(F)C=NCCc1ccccc1 + hydrogen ([H][H]) = FC(F)CNCCc1ccccc1,-1.026
FC(F)C=NCCc1ccccc1 + chlorine (ClCl) = FC(F)C=NC(Cl)Cc1ccccc1 + hydrogen chloride (Cl),-1.369
CCCNC(=O)CCc1ccccc1 + nitric acid (O[N+](=O)[O-]) = CCCNC(=O)CCc1ccccc1[N+](=O)[O-] + water (O),-1.294
CCCNC(=O)CCc1ccccc1 + water (O) = CCCN + O=C(O)CCc1ccccc1,0.346
CCCNC(=O)CCc1ccccc1 + methane (C) = CCCNC=O + CCCc1ccccc1,0.452
CCCNC(=O)CCc1ccccc1 + methane (C) = ethane (CC) + CCNC(=O)CCc1ccccc1,0.126
NC(=O)C1C=CCC=C1 + bromine (BrBr) = NC(=O)C1C=CCC(Br)C1Br,-1.188
NC(=O)C1C=CCC=C1 + hydrogen chloride (Cl) = NC(=O)C1C=CCC(Cl)C1,-0.615
NC(=O)C1C=CCC=C1 + hydrogen bromide (Br) = NC(=O)C1C=CCCC1Br,-0.694
NC(=O)C1C=CCC=C1 + methane (C) = CC1C=CCC=C1 + formamide (NC=O),0.362